## Electron affinities of radicals (calculated, gas phase, 298.15 K, ±2 kJ/mol)

| radical | anion | electron affinity (kJ/mol) |
| --- | --- | --- |
| C=CCN=C(C[N]C(C)=O)OC | C=CCN=C(C[N-]C(C)=O)OC | 292 |
| [CH2]C(=O)NCC(=NCC=C)OC | C=CCN=C(CNC([CH2-])=O)OC | 178 |